Enthalpies of homolysis, computed (isolated molecules, 298.15 K, some bonds left out, from a machine-learned potential, ±2 kJ/mol)

COC(=O)c1cc(C#N)cc(C(C)=O)c1

bond: radicals formed, enthalpy of homolysis (kJ/mol)
C-C: COC(=O)c1cc([C]=O)cc(C#N)c1 + [CH3], 362.4
C-O: [CH3] + CC(=O)c1cc(C#N)cc(C([O])=O)c1, 375.4
C-H: [CH2]C(=O)c1cc(C#N)cc(C(=O)OC)c1 + [H], 403.9
C-C: COC(=O)c1c[c]cc(C#N)c1 + C[C]=O, 409.6
C-H: [CH2]OC(=O)c1cc(C#N)cc(C(C)=O)c1 + [H], 417.2
C-O: C[O] + CC(=O)c1cc([C]=O)cc(C#N)c1, 427.2
C-C: CO[C]=O + CC(=O)c1c[c]cc(C#N)c1, 450.2
C-H: COC(=O)c1[c]c(C(C)=O)cc(C#N)c1 + [H], 475.9
C-H: COC(=O)c1cc(C#N)[c]c(C(C)=O)c1 + [H], 477.8
C-H: COC(=O)c1[c]c(C#N)cc(C(C)=O)c1 + [H], 484.5
C-C: COC(=O)c1c[c]cc(C(C)=O)c1 + [C]#N, 553.1

NCc1ccc(C=O)c(B(O)O)c1

C-N: [NH2] + [CH2]c1ccc(C=O)c(B(O)O)c1, 302.6
C-H: N[CH]c1ccc(C=O)c(B(O)O)c1 + [H], 324.1
C-H: NCc1ccc([C]=O)c(B(O)O)c1 + [H], 384.5
C-C: NCc1cc[c]c(B(O)O)c1 + [CH]=O, 399.1
C-C: [CH2]N + O=Cc1cc[c]cc1B(O)O, 399.9
N-H: [NH]Cc1ccc(C=O)c(B(O)O)c1 + [H], 418.3
C-H: NCc1[c]c(B(O)O)c(C=O)cc1 + [H], 466.9
C-H: NCc1c[c]c(C=O)c(B(O)O)c1 + [H], 471.4
C-H: NCc1[c]cc(C=O)c(B(O)O)c1 + [H], 473.4
O-H: NCc1ccc(C=O)c(B([O])O)c1 + [H], 477.8
C-B: NCc1c[c]c(C=O)cc1 + O[B]O, 485.4